## Proton affinities, computed (gas phase, 298.15 K, ±2 kJ/mol)

### CC(=O)OCC(=O)OCc1ccncc1

ion formed: atom, proton affinity (kJ/mol)
CC(=O)OCC(=O)OCc1cc[nH+]cc1: N, 963.9
CC(=O)OCC(=[OH+])OCc1ccncc1: O, 850.2
CC(=[OH+])OCC(=O)OCc1ccncc1: O, 849.4
CC(=O)[OH+]CC(=O)OCc1ccncc1: O, 777.1

### C=CC=CCc1ccc(OC)cc1

C=CC=CCc1ccc([OH+]C)cc1: O, 794.1